Bond lengths and angles, computed (gas phase, atoms numbered as in the SMILES, hydrogens last)

**C[C@@H]1CC[C@@H]2CS[C@H]2C1**

bond: length (Å)
- C1-C2: 1.527
- C2-C3: 1.544
- C3-C4: 1.540
- C4-C5: 1.513
- C5-C6: 1.531
- C6-S7: 1.853
- S7-C8: 1.843
- C8-C9: 1.505
- C9-C2: 1.548
- C8-C5: 1.520
- C1-H10: 1.090
- C1-H11: 1.090
- C1-H12: 1.090
- C2-H13: 1.093
- C3-H14: 1.092
- C3-H15: 1.094
- C4-H16: 1.091
- C4-H17: 1.093
- C5-H18: 1.095
- C6-H19: 1.086
- C6-H20: 1.089
- C8-H21: 1.092
- C9-H22: 1.091
- C9-H23: 1.092

angle: value (degrees)
- C1-C2-C3: 111.1
- C1-C2-C9: 111.7
- C3-C2-C9: 112.7
- C2-C3-C4: 115.0
- C3-C4-C5: 105.5
- C4-C5-C6: 128.0
- C4-C5-C8: 110.9
- C6-C5-C8: 94.4
- C5-C6-S7: 89.1
- C6-S7-C8: 74.5
- S7-C8-C9: 127.4
- S7-C8-C5: 89.8
- C9-C8-C5: 112.1
- C8-C9-C2: 107.0

**C[C@@H]1CC[C@H]2CS[C@H]2C1**

bond: length (Å)
- C1-C2: 1.521
- C2-C3: 1.525
- C3-C4: 1.523
- C4-C5: 1.529
- C5-C6: 1.537
- C6-S7: 1.838
- S7-C8: 1.847
- C8-C9: 1.514
- C9-C2: 1.524
- C8-C5: 1.543
- C1-H10: 1.092
- C1-H11: 1.090
- C1-H12: 1.090
- C2-H13: 1.095
- C3-H14: 1.092
- C3-H15: 1.096
- C4-H16: 1.093
- C4-H17: 1.091
- C5-H18: 1.093
- C6-H19: 1.088
- C6-H20: 1.088
- C8-H21: 1.091
- C9-H22: 1.093
- C9-H23: 1.097

angle: value (degrees)
- C1-C2-C3: 111.8
- C1-C2-C9: 110.6
- C3-C2-C9: 109.2
- C2-C3-C4: 110.5
- C3-C4-C5: 112.7
- C4-C5-C6: 111.0
- C4-C5-C8: 112.7
- C6-C5-C8: 94.4
- C5-C6-S7: 90.9
- C6-S7-C8: 75.6
- S7-C8-C9: 119.2
- S7-C8-C5: 90.4
- C9-C8-C5: 118.6
- C8-C9-C2: 114.0